# Snake of single atoms of C, H and S, C4H4S3, computed

Start (Å):
C (-0.03, 0.02, 0.07); S (0.78, 1.32, 0.08); C (2.02, 1.96, 0.02); S (3.07, 1.11, 0.03); S (4.05, -0.23, -0.02); C (4.73, -1.44, 0.07); H (7.09, -0.81, -0.01); C (7.80, 0.36, -0.05); H (8.76, 1.48, 0.02); H (10.21, 1.72, -0.03); H (11.04, 0.56, -0.06)

Relaxed: C2S2, CH2, CS and H2 (hydrogen)
Energy released: 454 kcal/mol, ±2%

Relaxed positions (Å):
C 1.66 -1.08 -0.01
S 1.40 0.59 0.12
C 2.96 1.11 0.12
S 4.50 1.22 0.09
S 4.71 -2.72 -0.06
C 6.22 -2.50 0.11
H 7.85 -0.39 0.02
C 7.98 0.66 -0.20
H 8.44 1.49 0.32
H 6.88 4.14 0.03
H 6.93 3.53 -0.39

Heated to 2200 K, 1.5 ps at each temperature: C2H2S, 2 CS and H2

# Spiral of single atoms of H, H28

Start (Å):
H (-1.03, 0.02, -0.01); H (-0.92, -1.05, -0.13); H (0.06, -1.69, -0.02); H (1.09, -1.31, -0.03); H (1.97, -0.62, 0.09); H (2.12, 0.37, 0.02); H (1.95, 1.53, 0.09); H (1.03, 2.32, -0.01); H (0.01, 2.64, 0.02); H (-1.04, 2.54, -0.10); H (-2.05, 2.07, 0.09); H (-2.75, 1.26, -0.06); H (-3.11, 0.23, -0.02); H (-3.09, -0.78, -0.07); H (-2.78, -1.87, -0.03); H (-2.15, -2.84, 0.02); H (-1.13, -3.39, -0.02); H (-0.21, -3.62, -0.05); H (0.93, -3.76, -0.03); H (2.06, -3.32, -0.00); H (2.81, -2.71, 0.04); H (3.65, -2.01, 0.01); H (4.15, -0.89, -0.00); H (4.29, 0.22, -0.06); H (4.27, 1.28, -0.07); H (3.77, 2.30, -0.03); H (3.10, 3.29, -0.07); H (2.44, 4.03, -0.04)

Relaxed: 14 H2
Energy released: 1909 kJ/mol, ±2%